# Enthalpies of isomers of C7H10O3 (computed, isolated molecules, 298.15 K, from a machine-learned potential, ±1.9 kJ/mol)

isomer,enthalpy above the lowest of these (kJ/mol)
CC(=O)O[C@@H]1C[C@H]1/C=C\O,0.0
CO/C=C/[C@@H]1C[C@H]1C(=O)O,16.7